## Calculated conformers of N#Cc1ccc(/C=C/C(=O)CC(=O)O)cc1 (isolated molecules, atoms numbered as in the SMILES, hydrogens last, from a machine-learned potential, ±0.4 kJ/mol)

conformer  shape                                                                                                                                relative energy (kJ/mol)
1          C5-C6-C7-C8 -167°; C7-C8-C9-O10 178°; C8-C9-C11-C12 -67°; C9-C11-C12-O13 109°; C11-C12-O14-H23 179°                                  0.0
2          C5-C6-C7-C8 -177°; C7-C8-C9-O10 0°; C8-C9-C11-C12 -177°; C9-C11-C12-O13 176°; C11-C12-O14-H23 2°; hydrogen bond O14-H···O10 1.72 Å   1.0
3          C5-C6-C7-C8 177°; C7-C8-C9-O10 179°; C8-C9-C11-C12 -176°; C9-C11-C12-O13 176°; C11-C12-O14-H23 2°; hydrogen bond O14-H···O10 1.71 Å  1.6
4          C5-C6-C7-C8 -167°; C7-C8-C9-O10 4°; C8-C9-C11-C12 -62°; C9-C11-C12-O13 14°; C11-C12-O14-H23 -180°                                    2.0